## Conformers of CO[C@H]1C[C@@H](NC(C)=O)C[C@H]1S(N)(=O)=O, computed (gas phase, atoms numbered as in the SMILES, hydrogens last, machine-learned potential, ±0.004 eV)

conformer: shape, ΔE (eV)
1: C1-O2-C3-C4 65°; C4-C5-N6-C7 -130°; C5-N6-C7-C8 -180°; C10-C11-S12-N13 179°; C11-S12-N13-H30 78°; hydrogen bond N6-H···O15 2.15 Å; hydrogen bond N13-H···O2 2.06 Å, 0.000
2: C1-O2-C3-C4 158°; C4-C5-N6-C7 -152°; C5-N6-C7-C8 -173°; C10-C11-S12-N13 -179°; C11-S12-N13-H30 144°; hydrogen bond N6-H···O14 2.18 Å, 0.043
3: C1-O2-C3-C4 66°; C4-C5-N6-C7 -145°; C5-N6-C7-C8 -176°; C10-C11-S12-N13 -174°; C11-S12-N13-H30 -77°; hydrogen bond N6-H···O15 2.15 Å; hydrogen bond N13-H···O2 2.22 Å, 0.043
4: C1-O2-C3-C4 96°; C4-C5-N6-C7 -164°; C5-N6-C7-C8 -176°; C10-C11-S12-N13 55°; C11-S12-N13-H30 53°; hydrogen bond N6-H···O2 2.20 Å; hydrogen bond N13-H···O2 2.15 Å, 0.074
5: C1-O2-C3-C4 92°; C4-C5-N6-C7 -160°; C5-N6-C7-C8 -171°; C10-C11-S12-N13 53°; C11-S12-N13-H30 90°; hydrogen bond N6-H···O2 2.18 Å, 0.076